Conformers (calculated, isolated molecules, atoms numbered as in the SMILES, hydrogens last, machine-learned potential, ±0.4 kJ/mol):

**NC(=O)COC(=S)Cc1cccs1**

conformer: shape | ΔE (kJ/mol)
1: H14-N1-C2-O3 -179°; N1-C2-C4-O5 -12°; C2-C4-O5-C6 -83°; C4-O5-C6-S7 -5°; O5-C6-C8-C9 -73° | 0.00
2: H14-N1-C2-O3 -180°; N1-C2-C4-O5 13°; C2-C4-O5-C6 -167°; C4-O5-C6-S7 -2°; O5-C6-C8-C9 -61° | 0.95
3: H14-N1-C2-O3 -180°; N1-C2-C4-O5 10°; C2-C4-O5-C6 -167°; C4-O5-C6-S7 -3°; O5-C6-C8-C9 -58° | 0.96
4: H14-N1-C2-O3 0°; N1-C2-C4-O5 13°; C2-C4-O5-C6 -154°; C4-O5-C6-S7 -6°; O5-C6-C8-C9 -49° | 1.67
5: H14-N1-C2-O3 172°; N1-C2-C4-O5 14°; C2-C4-O5-C6 84°; C4-O5-C6-S7 -7°; O5-C6-C8-C9 -78° | 9.93

**C=CC/C=C/c1cccc([N+](=O)[O-])c1**

1: C1-C2-C3-C4 -116°; C2-C3-C4-C5 -117°; C4-C5-C6-C7 172°; C9-C10-N11-O12 -2° | 0.00
2: C1-C2-C3-C4 -117°; C2-C3-C4-C5 -117°; C4-C5-C6-C7 -12°; C9-C10-N11-O12 1° | 0.25
3: C1-C2-C3-C4 -116°; C2-C3-C4-C5 12°; C4-C5-C6-C7 -169°; C9-C10-N11-O12 -179° | 0.32
4: C1-C2-C3-C4 -118°; C2-C3-C4-C5 -118°; C4-C5-C6-C7 14°; C9-C10-N11-O12 -2° | 0.42
5: C1-C2-C3-C4 10°; C2-C3-C4-C5 -115°; C4-C5-C6-C7 16°; C9-C10-N11-O12 2° | 0.94

**C=CC/C=C\c1cccc([N+](=O)[O-])c1**

1: C1-C2-C3-C4 9°; C2-C3-C4-C5 -102°; C4-C5-C6-C7 -145°; C9-C10-N11-O12 0° | 0.00
2: C1-C2-C3-C4 8°; C2-C3-C4-C5 -104°; C4-C5-C6-C7 39°; C9-C10-N11-O12 -180° | 0.34
3: C1-C2-C3-C4 129°; C2-C3-C4-C5 -109°; C4-C5-C6-C7 42°; C9-C10-N11-O12 -1° | 3.44
4: C1-C2-C3-C4 -117°; C2-C3-C4-C5 -108°; C4-C5-C6-C7 -141°; C9-C10-N11-O12 1° | 3.63

**CO[C@H]1NC(=O)[C@H]1C=O**

1: C1-O2-C3-N4 174°; C5-C7-C8-O9 -145° | 0.00
2: C1-O2-C3-N4 75°; C5-C7-C8-O9 -130° | 0.05

**C[C@]1(NO)CN[C@H](/C=N/[C@H]2CNC[C@H]2C(F)F)C1**

1: C1-C2-N3-O4 74°; C2-N3-O4-H23 -124°; N6-C7-C8-N9 132°; C8-N9-C10-C11 123°; C13-C14-C15-F16 -178° | 0.00
2: C1-C2-N3-O4 56°; C2-N3-O4-H23 126°; N6-C7-C8-N9 -5°; C8-N9-C10-C11 126°; C13-C14-C15-F16 -178°; hydrogen bond N6-H···N9 2.18 Å | 0.08
3: C1-C2-N3-O4 55°; C2-N3-O4-H23 126°; N6-C7-C8-N9 -9°; C8-N9-C10-C11 113°; C13-C14-C15-F16 -64°; hydrogen bond N6-H···N9 2.17 Å | 3.31
4: C1-C2-N3-O4 -71°; C2-N3-O4-H23 126°; N6-C7-C8-N9 -18°; C8-N9-C10-C11 -18°; C13-C14-C15-F16 -180°; hydrogen bond N6-H···N9 2.22 Å | 7.81

**C[C@]1(NO)CN[C@H](/C=N/[C@H]2CNC[C@@H]2C(F)F)C1**

1: C1-C2-N3-O4 -67°; C2-N3-O4-H23 123°; N6-C7-C8-N9 8°; C8-N9-C10-C11 129°; C13-C14-C15-F16 61° | 0.00
2: C1-C2-N3-O4 -167°; C2-N3-O4-H23 -129°; N6-C7-C8-N9 -134°; C8-N9-C10-C11 117°; C13-C14-C15-F16 -174° | 3.76
3: C1-C2-N3-O4 -172°; C2-N3-O4-H23 -127°; N6-C7-C8-N9 -8°; C8-N9-C10-C11 122°; C13-C14-C15-F16 -174°; hydrogen bond N6-H···N9 2.18 Å | 6.43
4: C1-C2-N3-O4 -73°; C2-N3-O4-H23 124°; N6-C7-C8-N9 127°; C8-N9-C10-C11 130°; C13-C14-C15-F16 177° | 6.77
5: C1-C2-N3-O4 -50°; C2-N3-O4-H23 -128°; N6-C7-C8-N9 -132°; C8-N9-C10-C11 124°; C13-C14-C15-F16 -61° | 8.68